Conformers (computed, gas phase, atoms numbered as in the SMILES, hydrogens last, ±0.004 eV)

**CCCN(C)C(=O)CC(C)C**

| conformer | shape | relative energy (eV) |
| --- | --- | --- |
| 1 | C1-C2-C3-N4 60°; C2-C3-N4-C5 67°; C3-N4-C6-O7 -6°; N4-C6-C8-C9 -168°; C6-C8-C9-C10 -168° | 0.000 |
| 2 | C1-C2-C3-N4 61°; C2-C3-N4-C5 62°; C3-N4-C6-O7 167°; N4-C6-C8-C9 -168°; C6-C8-C9-C10 -167° | 0.005 |
| 3 | C1-C2-C3-N4 -62°; C2-C3-N4-C5 -67°; C3-N4-C6-O7 -177°; N4-C6-C8-C9 -174°; C6-C8-C9-C10 70° | 0.008 |
| 4 | C1-C2-C3-N4 -180°; C2-C3-N4-C5 81°; C3-N4-C6-O7 -6°; N4-C6-C8-C9 -174°; C6-C8-C9-C10 -167° | 0.014 |
| 5 | C1-C2-C3-N4 179°; C2-C3-N4-C5 -75°; C3-N4-C6-O7 -166°; N4-C6-C8-C9 172°; C6-C8-C9-C10 -71° | 0.017 |

**CCCN(C)C(=O)CC(N)=O**

| conformer | shape | relative energy (eV) |
| --- | --- | --- |
| 1 | C1-C2-C3-N4 175°; C2-C3-N4-C5 67°; C3-N4-C6-O7 161°; N4-C6-C8-C9 88°; C6-C8-C9-N10 58° | 0.000 |
| 2 | C1-C2-C3-N4 178°; C2-C3-N4-C5 -88°; C3-N4-C6-O7 173°; N4-C6-C8-C9 96°; C6-C8-C9-N10 56°; hydrogen bond N10-H···O7 2.26 Å | 0.001 |
| 3 | C1-C2-C3-N4 -65°; C2-C3-N4-C5 -79°; C3-N4-C6-O7 167°; N4-C6-C8-C9 96°; C6-C8-C9-N10 56°; hydrogen bond N10-H···O7 2.27 Å | 0.015 |
| 4 | C1-C2-C3-N4 -60°; C2-C3-N4-C5 -67°; C3-N4-C6-O7 5°; N4-C6-C8-C9 168°; C6-C8-C9-N10 21°; hydrogen bond N10-H···O7 1.88 Å | 0.028 |
| 5 | C1-C2-C3-N4 -179°; C2-C3-N4-C5 90°; C3-N4-C6-O7 1°; N4-C6-C8-C9 169°; C6-C8-C9-N10 16°; hydrogen bond N10-H···O7 1.87 Å | 0.035 |

**CCCN(C)C(=O)CCO**

| conformer | shape | relative energy (eV) |
| --- | --- | --- |
| 1 | C1-C2-C3-N4 178°; C2-C3-N4-C5 -83°; C3-N4-C6-O7 -177°; N4-C6-C8-C9 -177°; C6-C8-C9-O10 61°; hydrogen bond O10-H···O7 2.07 Å | 0.000 |
| 2 | C1-C2-C3-N4 -60°; C2-C3-N4-C5 90°; C3-N4-C6-O7 179°; N4-C6-C8-C9 170°; C6-C8-C9-O10 64°; hydrogen bond O10-H···O7 2.02 Å | 0.026 |
| 3 | C1-C2-C3-N4 -62°; C2-C3-N4-C5 89°; C3-N4-C6-O7 178°; N4-C6-C8-C9 180°; C6-C8-C9-O10 -61°; hydrogen bond O10-H···O7 2.07 Å | 0.032 |
| 4 | C1-C2-C3-N4 -59°; C2-C3-N4-C5 98°; C3-N4-C6-O7 -178°; N4-C6-C8-C9 178°; C6-C8-C9-O10 -61°; hydrogen bond O10-H···O7 2.07 Å | 0.043 |
| 5 | C1-C2-C3-N4 -180°; C2-C3-N4-C5 -80°; C3-N4-C6-O7 6°; N4-C6-C8-C9 180°; C6-C8-C9-O10 -179° | 0.148 |

**CCCN(C)C(=O)CCOC**

| conformer | shape | relative energy (eV) |
| --- | --- | --- |
| 1 | C1-C2-C3-N4 -180°; C2-C3-N4-C5 89°; C3-N4-C6-O7 175°; N4-C6-C8-C9 131°; C6-C8-C9-O10 -69° | 0.000 |
| 2 | C1-C2-C3-N4 180°; C2-C3-N4-C5 78°; C3-N4-C6-O7 172°; N4-C6-C8-C9 178°; C6-C8-C9-O10 -179° | 0.001 |
| 3 | C1-C2-C3-N4 179°; C2-C3-N4-C5 79°; C3-N4-C6-O7 -7°; N4-C6-C8-C9 -180°; C6-C8-C9-O10 179° | 0.001 |
| 4 | C1-C2-C3-N4 180°; C2-C3-N4-C5 -95°; C3-N4-C6-O7 0°; N4-C6-C8-C9 -95°; C6-C8-C9-O10 70° | 0.022 |
| 5 | C1-C2-C3-N4 59°; C2-C3-N4-C5 65°; C3-N4-C6-O7 -4°; N4-C6-C8-C9 169°; C6-C8-C9-O10 -77° | 0.041 |